Bonds broken and formed, calculated (gas phase, 298.15 K, bond dissociation enthalpies in kJ/mol, ±2 kJ/mol)

CN(CCO)N=O + ClCl → Cl + CN(CC(O)Cl)N=O
Broken: H-C in CN(CCO)N=O 386.2, Cl-Cl in ClCl 242.0
Formed: H-Cl in Cl 431.1, C-Cl in CN(CC(O)Cl)N=O 334.1
ΔH = 628.2 - 765.2 = -137.0 kJ/mol